# Effects of one substituent (calculated, gas phase, 298.15 K, ±0.02 eV)

## Bond dissociation enthalpy

substituent,molecule,product,bond dissociation enthalpy (eV)
amino,Nc1cccc(C(=O)OCBr)c1,Nc1cccc([C]=O)c1 + [O]CBr,4.120
dimethylamino,CN(C)c1cccc(C(=O)OCBr)c1,CN(C)c1cccc([C]=O)c1 + [O]CBr,4.196
formyl,O=Cc1cccc(C(=O)OCBr)c1,O=[C]c1cccc(C=O)c1 + [O]CBr,4.199
chloro,O=C(OCBr)c1cccc(Cl)c1,O=[C]c1cccc(Cl)c1 + [O]CBr,4.203
carboxy,O=C(O)c1cccc(C(=O)OCBr)c1,O=[C]c1cccc(C(=O)O)c1 + [O]CBr,4.207

substituent,molecule,product,bond dissociation enthalpy (eV)
methoxycarbonyl,COC(=O)C1CN(C(=O)O)CCO1,COC(=O)[C]1CN(C(=O)O)CCO1 + [H],3.826
carboxy,O=C(O)C1CN(C(=O)O)CCO1,O=C(O)[C]1CN(C(=O)O)CCO1 + [H],3.850
mercapto,O=C(O)N1CCOC(S)C1,O=C(O)N1CCO[C](S)C1 + [H],4.080
methylsulfonyl,CS(=O)(=O)C1CN(C(=O)O)CCO1,CS(=O)(=O)[C]1CN(C(=O)O)CCO1 + [H],4.158
acetoxy,CC(=O)OC1CN(C(=O)O)CCO1,CC(=O)O[C]1CN(C(=O)O)CCO1 + [H],4.352

## Deprotonation enthalpy

substituent,molecule,product,deprotonation enthalpy (eV)
formyl,CC(O)CC=O,CC(O)[CH-]C=O,15.404
acetyl,CC(=O)CC(C)O,CC(=O)[CH-]C(C)O,15.518
methylsulfonyl,CC(O)CS(C)(=O)=O,CC(O)[CH-]S(C)(=O)=O,15.649
cyano,CC(O)CC#N,CC(O)[CH-]C#N,15.817
carbamoyl,CC(O)CC(N)=O,CC(O)[CH-]C(N)=O,15.923